Bond dissociation enthalpies of NC(Cc1ccccc1)C(=O)NCC(=O)O (calculated, gas phase, 298.15 K, ±3 kJ/mol):

bond: radicals formed; bond dissociation enthalpy (kJ/mol)
C-N: [NH2] (amino radical) + O=C(O)CNC(=O)[CH]Cc1ccccc1; 352
C-C: N[CH]C(=O)NCC(=O)O + [CH2]c1ccccc1 (benzyl radical); 279
C-C: [CH2]C(N)C(=O)NCC(=O)O + [c]1ccccc1 (phenyl radical); 439
C-C: N[CH]Cc1ccccc1 + O=[C]NCC(=O)O; 352
C-N: NC([C]=O)Cc1ccccc1 + [NH]CC(=O)O; 413
C-N: [NH]C(=O)C(N)Cc1ccccc1 + [CH2]C(=O)O; 397
C-C: [CH2]NC(=O)C(N)Cc1ccccc1 + O=[C]O; 356
C-O: NC(Cc1ccccc1)C(=O)NC[C]=O + [OH] (hydroxyl radical); 458
N-H: [NH]C(Cc1ccccc1)C(=O)NCC(=O)O + [H] (hydrogen atom); 422
C-H: N[C](Cc1ccccc1)C(=O)NCC(=O)O + [H] (hydrogen atom); 357
C-H: NC([CH]c1ccccc1)C(=O)NCC(=O)O + [H] (hydrogen atom); 381
C-H: NC(Cc1[c]cccc1)C(=O)NCC(=O)O + [H] (hydrogen atom); 471
C-H: NC(Cc1c[c]ccc1)C(=O)NCC(=O)O + [H] (hydrogen atom); 472
C-H: NC(Cc1cc[c]cc1)C(=O)NCC(=O)O + [H] (hydrogen atom); 473
N-H: NC(Cc1ccccc1)C(=O)[N]CC(=O)O + [H] (hydrogen atom); 464
C-H: NC(Cc1ccccc1)C(=O)N[CH]C(=O)O + [H] (hydrogen atom); 352
O-H: NC(Cc1ccccc1)C(=O)NCC([O])=O + [H] (hydrogen atom); 460